Computed positions (Å), a relaxed molecule. Atoms in the order of the SMILES, hydrogens last

# C=C(C)/C=N\C(=O)CCC(=O)O

23
C=C(C)/C=N\C(=O)CCC(=O)O
C 1.992 -1.606 -2.739
C 1.225 -0.925 -1.875
C 0.157 -1.578 -1.055
C 1.492 0.518 -1.778
N 0.936 1.407 -1.058
C -0.156 1.261 -0.210
O -1.298 1.178 -0.608
C 0.195 1.407 1.256
C -1.044 1.400 2.127
C -1.693 0.046 2.172
O -1.141 -1.000 1.945
O -2.981 0.118 2.551
H 1.868 -2.670 -2.885
H 2.757 -1.107 -3.320
H 0.290 -1.392 0.010
H -0.826 -1.193 -1.319
H 0.173 -2.654 -1.215
H 2.301 0.867 -2.419
H 0.748 2.338 1.374
H 0.872 0.597 1.532
H -1.777 2.124 1.780
H -0.786 1.660 3.155
H -3.308 -0.790 2.579

Bonds of each atom but hydrogen, with their lengths:
C1: C2 1.341, H13 1.081, H14 1.082
C2: C1 1.341, C3 1.496, C4 1.471
C3: C2 1.496, H15 1.089, H16 1.088, H17 1.088
C4: C2 1.471, N5 1.272, H18 1.090
N5: C4 1.272, C6 1.390
C6: N5 1.390, O7 1.212, C8 1.514
O7: C6 1.212
C8: C6 1.514, C9 1.515, H19 1.089, H20 1.091
C9: C8 1.515, C10 1.502, H21 1.087, H22 1.091
C10: C9 1.502, O11 1.204, O12 1.345
O11: C10 1.204
O12: C10 1.345, H23 0.965

Angles: C1–C2–C3 123°, C1–C2–C4 116°, C3–C2–C4 121°, C2–C4–N5 130°, C4–N5–C6 128°, N5–C6–O7 123°, N5–C6–C8 113°, O7–C6–C8 123°, C6–C8–C9 112°, C8–C9–C10 112°, C9–C10–O11 125°, C9–C10–O12 112°, O11–C10–O12 123°

C4=N5 Z: C2 and C6 on the same side